A distorted molecule: computed positions (Å) and forces (kcal/mol/Å, ±0.2); atoms in the order of the SMILES, hydrogens last

## N#Cc1ccc(/N=C/C=C/c2cccs2)cc1

Energy above the relaxed shape: 7.0 kcal/mol

atom x y z Fx Fy Fz
N1 -5.468 3.677 3.510 -1.4 1.0 0.8
C2 -4.605 2.997 3.144 1.8 -1.3 -0.9
C3 -3.537 2.159 2.683 0.1 0.8 0.3
C4 -2.210 2.555 2.864 -0.3 -0.1 -0.1
C5 -1.178 1.748 2.411 -0.2 0.5 0.3
C6 -1.462 0.544 1.765 -0.4 -0.7 -0.4
N7 -0.415 -0.291 1.338 -0.5 0.2 0.8
C8 0.033 -0.124 0.153 0.9 -0.9 0.0
C9 1.112 -0.934 -0.372 -1.4 1.7 -0.7
C10 1.571 -0.744 -1.623 0.1 -2.0 3.7
C11 2.637 -1.475 -2.266 1.6 18.9 -38.2
C12 3.075 -1.205 -3.593 60.1 -116.6 104.9
C13 4.166 -2.139 -3.895 -21.1 25.2 -7.2
C14 4.483 -3.000 -2.881 -4.7 7.0 -4.5
S15 3.504 -2.754 -1.500 -3.6 6.2 -5.1
C16 -2.789 0.143 1.597 0.4 -0.1 -0.2
C17 -3.822 0.949 2.049 -0.1 -0.3 0.1
H18 -1.995 3.492 3.356 0.1 0.0 0.1
H19 -0.149 2.041 2.555 0.2 0.1 0.0
H20 -0.383 0.639 -0.512 0.0 0.2 -0.3
H21 1.525 -1.688 0.285 0.2 -0.4 0.4
H22 1.114 0.029 -2.232 0.0 0.1 -0.1
H23 2.699 -0.507 -4.193 -33.5 62.1 -53.2
H24 4.668 -2.131 -4.850 2.2 -2.4 0.2
H25 5.241 -3.765 -2.874 -0.3 0.8 -0.8
H26 -2.999 -0.800 1.113 0.1 0.1 0.1
H27 -4.850 0.646 1.913 -0.2 -0.1 -0.1